Reaction energies, calculated (isolated molecules, 298.15 K, ±0.8 kcal/mol)

reaction	type	heat of reaction (kcal/mol)
CCCOC(=O)c1cccc(O)c1[N+](=O)[O-] + O (water) = CCCOC(=O)c1cccc(O)c1 + O[N+](=O)[O-] (nitric acid)	reverse of the nitration of the aromatic ring with nitric acid	26.4
CSc1cc([N+](=O)[O-])nc(S)n1 + O (water) = CSc1ccnc(S)n1 + O[N+](=O)[O-] (nitric acid)	reverse of the nitration of the aromatic ring with nitric acid	26.5
FC(Cl)CCCBr = C=CCC(F)Cl + Br (hydrogen bromide)	reverse of the addition of hydrogen bromide to the C=C bond	17.1
CC(C)(CCO)Cc1ccccc1Cl + Cl (hydrogen chloride) = CC(C)(CCO)Cc1ccccc1 + ClCl (chlorine)	reverse of the chlorination of the aromatic ring	29.0
C=Cc1ccc2cccc(F)c2c1 = C#Cc1ccc2cccc(F)c2c1 + [H][H] (hydrogen)	reverse of the hydrogenation of the C#C bond to C=C	41.5
CC(=O)OOC(=O)Cc1ccnc([N+](=O)[O-])c1 + O (water) = CC(=O)OOC(=O)Cc1ccncc1 + O[N+](=O)[O-] (nitric acid)	reverse of the nitration of the aromatic ring with nitric acid	28.4
CC(CBr)CNC(=O)C(N)c1cccs1 = C=C(C)CNC(=O)C(N)c1cccs1 + Br (hydrogen bromide)	reverse of the addition of hydrogen bromide to the C=C bond	16.6
CCNc1cccc(C(=O)CCl)c1 + Cl (hydrogen chloride) = CCNc1cccc(C(C)=O)c1 + ClCl (chlorine)	reverse of the chlorination of a saturated carbon	23.9